Calculated positions (pm), relaxed positions (pm), forces (nN, ±0.014) and work on the way back, half of force times distance (zJ), a distorted molecule. Atoms in the order of the SMILES, hydrogens last

## COC(=O)C/N=C/O

Positions:
C1 -18.5 -175.0 -241.6
O2 65.6 -97.6 -144.3
C3 1.4 -37.8 -42.3
O4 -121.2 -36.1 -32.7
C5 96.9 23.6 54.7
N6 42.8 148.4 108.6
C7 -32.1 137.9 208.5
O8 -90.0 239.4 268.1
H9 46.8 -213.5 -306.1
H10 -79.6 -243.5 -185.3
H11 -84.5 -98.2 -286.5
H12 191.9 43.8 4.5
H13 116.1 -51.9 129.1
H14 -62.9 40.8 258.6
H15 -69.2 317.7 211.9

Relaxed positions:
C1 -19.4 -169.6 -236.0
O2 65.6 -101.4 -142.9
C3 0.1 -37.0 -45.5
O4 -119.6 -33.3 -35.6
C5 96.8 25.3 53.3
N6 43.3 147.4 108.7
C7 -33.9 134.7 207.7
O8 -94.2 239.9 264.9
H9 47.4 -216.1 -307.6
H10 -79.1 -244.4 -184.6
H11 -85.4 -98.8 -285.2
H12 190.8 45.7 2.9
H13 115.9 -51.3 129.3
H14 -59.7 41.6 257.5
H15 -68.6 317.3 213.3

Forces:
C1 -3.833 6.175 5.576
O2 -0.313 -1.164 -0.459
C3 -3.612 -0.757 -1.979
O4 3.015 -0.074 0.136
C5 0.206 1.550 -0.284
N6 1.064 -0.394 -0.772
C7 -0.748 -4.113 1.159
O8 -0.403 2.873 -0.528
H9 3.868 -2.657 -3.827
H10 -0.004 -0.653 -0.059
H11 0.479 -1.144 -0.049
H12 -0.383 -0.013 0.109
H13 0.079 -0.478 0.905
H14 0.881 1.692 -0.926
H15 -0.296 -0.841 0.998

Work:
C1 34
O2 2
C3 5
O4 2
C5 2
N6 0
C7 7
O8 2
H9 7
H10 0
H11 0
H12 0
H13 0
H14 3
H15 1

Sum of the work: 66 zJ. Energy above the relaxed shape: 64 zJ